A distorted molecule: calculated positions (bohr) and forces (hartree/bohr, ±0.00018); atoms in the order of the SMILES, hydrogens last

N#Cc1ccc([C@@H]2OCOO2)cc1

Energy above the relaxed shape: 0.2177 hartree

atom x y z Fx Fy Fz
N1 -2.851 2.343 9.209 0.0501 -0.0121 -0.1356
C2 -2.024 2.065 6.969 -0.1164 0.0564 0.3092
C3 -1.193 1.494 4.864 0.0962 -0.0935 -0.2834
C4 -2.458 2.147 2.232 0.0102 0.0053 0.1649
C5 -1.481 1.387 0.093 -0.0288 0.0359 -0.0622
C6 0.825 0.345 0.039 0.0182 -0.0664 -0.0652
C7 1.725 -0.751 -2.421 -0.0037 -0.0531 -0.0468
O8 1.067 0.578 -4.597 0.0107 0.0533 0.0255
C9 0.159 -0.857 -6.745 0.0812 -0.0447 0.1386
O10 0.877 -3.310 -5.692 0.0066 -0.0188 -0.0661
O11 0.280 -3.303 -3.151 -0.0057 0.0372 0.0318
C12 1.783 -0.899 2.091 0.1298 -0.0470 -0.0583
C13 1.112 -0.461 4.349 -0.1102 0.0967 0.1405
H14 -4.033 3.293 2.652 -0.0217 0.0091 -0.0149
H15 -2.555 1.980 -1.603 0.0170 -0.0091 0.0057
H16 3.658 -1.707 -2.401 -0.0165 0.0308 0.0004
H17 1.297 -0.134 -8.091 0.0280 0.0009 -0.0620
H18 -1.677 -0.666 -6.665 -0.0974 0.0091 -0.0151
H19 3.844 -2.065 2.001 -0.0620 0.0294 -0.0091
H20 1.907 -0.822 6.161 0.0142 -0.0195 0.0020